Conformers (calculated, isolated molecules, atoms numbered as in the SMILES, hydrogens last, ±0.4 kJ/mol)

**C[C@@H]1[C@@H](F)CN[C@H]1O[C@H](Cl)B(O)O**

conformer: shape | relative energy (kJ/mol)
1: N6-C7-O8-C9 -142°; C7-O8-C9-Cl10 -69°; O8-C9-B11-O12 20°; C9-B11-O12-H24 -2°; C9-B11-O13-H25 -178°; hydrogen bond O12-H···O8 2.27 Å | 0.00
2: N6-C7-O8-C9 -73°; C7-O8-C9-Cl10 -75°; O8-C9-B11-O12 -150°; C9-B11-O12-H24 -176°; C9-B11-O13-H25 178° | 26.60

**C[C@@H]1[C@H](F)CN[C@@H]1O[C@H](Cl)B(O)O**

1: N6-C7-O8-C9 95°; C7-O8-C9-Cl10 -70°; O8-C9-B11-O12 15°; C9-B11-O12-H24 -3°; C9-B11-O13-H25 -178°; hydrogen bond O12-H···O8 2.20 Å | 0.00
2: N6-C7-O8-C9 101°; C7-O8-C9-Cl10 -67°; O8-C9-B11-O12 176°; C9-B11-O12-H24 -9°; C9-B11-O13-H25 3°; hydrogen bond O13-H···O8 2.17 Å | 6.19
3: N6-C7-O8-C9 54°; C7-O8-C9-Cl10 -96°; O8-C9-B11-O12 20°; C9-B11-O12-H24 -2°; C9-B11-O13-H25 -178°; hydrogen bond O12-H···O8 2.26 Å | 19.22